## Computed electron affinities of radicals (gas phase, 298.15 K, from a machine-learned potential, ±0.5 kcal/mol)

radical	anion	electron affinity (kcal/mol)
[C]#CC1CCC(=O)C(C=O)C1	[C-]#CC1CCC(=O)C(C=O)C1	80.4
C#CC1C[CH]C(=O)C(C=O)C1	C#CC1C[CH-]C(=O)C(C=O)C1	46.3
C#CC1CCC(=O)[C](C=O)C1	C#CC1CCC(=O)[C-](C=O)C1	65.2
COc1ccc(C([NH])=O)cn1	COc1ccc(C([NH-])=O)cn1	72.7
[CH2]S(=O)(=O)c1cccc(C(=O)OCCC)c1	[CH2-]S(=O)(=O)c1cccc(C(=O)OCCC)c1	58.8
[NH]C(=O)C1CCCC(F)O1	[NH-]C(=O)C1CCCC(F)O1	69.0
NC(=O)[C]1CCCC(F)O1	NC(=O)[C-]1CCCC(F)O1	31.5
CN([CH]S(C)(=O)=O)C(=O)CC=O	CN([CH-]S(C)(=O)=O)C(=O)CC=O	55.0
[CH2]S(=O)(=O)CN(C)C(=O)CC=O	[CH2-]S(=O)(=O)CN(C)C(=O)CC=O	66.1
CN(CS(C)(=O)=O)C(=O)[CH]C=O	CN(CS(C)(=O)=O)C(=O)[CH-]C=O	74.9